## Calculated electron affinities of radicals (isolated molecules, 298.15 K, ±2 kJ/mol)

radical: anion, electron affinity (kJ/mol)
N[CH]C(=O)C(=O)Cc1ccco1: N[CH-]C(=O)C(=O)Cc1ccco1, 166.4
NCC(=O)C(=O)[CH]c1ccco1: NCC(=O)C(=O)[CH-]c1ccco1, 236.0
NC[CH]C(=O)C(=O)CCc1ccccc1: NC[CH-]C(=O)C(=O)CCc1ccccc1, 233.0
NCCC(=O)C(=O)[CH]Cc1ccccc1: NCCC(=O)C(=O)[CH-]Cc1ccccc1, 237.7
NC[CH]C(=O)C(=O)CF: NC[CH-]C(=O)C(=O)CF, 262.3
NCCC(=O)C(=O)[CH]F: NCCC(=O)C(=O)[CH-]F, 233.4
NC[CH]C(=O)C(=O)Cc1ccc(C(F)(F)F)cc1: NC[CH-]C(=O)C(=O)Cc1ccc(C(F)(F)F)cc1, 264.1
NCCC(=O)C(=O)[CH]c1ccc(C(F)(F)F)cc1: NCCC(=O)C(=O)[CH-]c1ccc(C(F)(F)F)cc1, 278.4
[NH]c1ccc(CC(=O)C(=O)CCCO)cc1: [NH-]c1ccc(CC(=O)C(=O)CCCO)cc1, 218.6
Nc1ccc([CH]C(=O)C(=O)CCCO)cc1: Nc1ccc([CH-]C(=O)C(=O)CCCO)cc1, 240.2
Nc1ccc(CC(=O)C(=O)[CH]CCO)cc1: Nc1ccc(CC(=O)C(=O)[CH-]CCO)cc1, 274.9
[NH]c1ccc(CC(=O)C(=O)CF)cc1: [NH-]c1ccc(CC(=O)C(=O)CF)cc1, 212.2
Nc1ccc([CH]C(=O)C(=O)CF)cc1: Nc1ccc([CH-]C(=O)C(=O)CF)cc1, 237.4
Nc1ccc(CC(=O)C(=O)[CH]F)cc1: Nc1ccc(CC(=O)C(=O)[CH-]F)cc1, 237.0
O=C([CH]C1CCC1)C(=O)C[N+](=O)[O-]: O=C([CH-]C1CCC1)C(=O)C[N+](=O)[O-], 276.9
O=C([CH]CCO)C(=O)Cc1ccco1: O=C([CH-]CCO)C(=O)Cc1ccco1, 253.7
O=C([CH]c1ccco1)C(=O)CCCO: O=C([CH-]c1ccco1)C(=O)CCCO, 217.1